Reaction enthalpies from bond strengths (computed, isolated molecules, 298.15 K, bond dissociation enthalpies in kJ/mol, ±2 kJ/mol)

Fc1cnc(Br)nc1 + O → Oc1cnc(Br)nc1 + F
Broken: C-F in Fc1cnc(Br)nc1 522, O-H in O 496
Formed: C-O in Oc1cnc(Br)nc1 467, F-H in F 570
ΔH = 1018 - 1037 = -19 kJ/mol